Reaction thermochemistry (computed, gas phase, 298.15 K, ±0.7 kcal/mol)

| reaction | type | ΔH (kcal/mol) | ΔG (kcal/mol) |
| --- | --- | --- | --- |
| Cc1cc(CCO)on1 + C (methane) -> CCO (ethanol) + Cc1cc(C)on1 | exchange of groups with methane | 2.9 | 0.2 |
| Cc1cc(CCO)on1 + O[N+](=O)[O-] (nitric acid) -> Cc1noc(CCO)c1[N+](=O)[O-] + O (water) | nitration of the aromatic ring with nitric acid | -27.0 | -25.1 |